Effects of one substituent, computed (isolated molecules, 298.15 K, machine-learned potential, ±0.02 eV)

**Bond dissociation enthalpy**

substituent: molecule; product; bond dissociation enthalpy (eV)
- tert-butyl: Cc1cccc2ccc(C(C)(C)C)cc12; Cc1cccc2[c]cc(C(C)(C)C)cc12 + [H]; 4.884
- dimethylamino: Cc1cccc2ccc(N(C)C)cc12; Cc1cccc2[c]cc(N(C)C)cc12 + [H]; 4.885
- isopropyl: Cc1cccc2ccc(C(C)C)cc12; Cc1cccc2[c]cc(C(C)C)cc12 + [H]; 4.887
- aminomethyl: Cc1cccc2ccc(CN)cc12; Cc1cccc2[c]cc(CN)cc12 + [H]; 4.887
- methylthio: CSc1ccc2cccc(C)c2c1; CSc1c[c]c2cccc(C)c2c1 + [H]; 4.888
- benzyl: Cc1cccc2ccc(Cc3ccccc3)cc12; Cc1cccc2[c]cc(Cc3ccccc3)cc12 + [H]; 4.888
- ethyl: CCc1ccc2cccc(C)c2c1; CCc1c[c]c2cccc(C)c2c1 + [H]; 4.889
- cyclopropyl: Cc1cccc2ccc(C3CC3)cc12; Cc1cccc2[c]cc(C3CC3)cc12 + [H]; 4.890
- methyl: Cc1ccc2cccc(C)c2c1; Cc1c[c]c2cccc(C)c2c1 + [H]; 4.891
- vinyl: C=Cc1ccc2cccc(C)c2c1; C=Cc1c[c]c2cccc(C)c2c1 + [H]; 4.893
- hydroxymethyl: Cc1cccc2ccc(CO)cc12; Cc1cccc2[c]cc(CO)cc12 + [H]; 4.893
- phenyl: Cc1cccc2ccc(-c3ccccc3)cc12; Cc1cccc2[c]cc(-c3ccccc3)cc12 + [H]; 4.895
- amino: Cc1cccc2ccc(N)cc12; Cc1cccc2[c]cc(N)cc12 + [H]; 4.895
- acetyl: CC(=O)c1ccc2cccc(C)c2c1; CC(=O)c1c[c]c2cccc(C)c2c1 + [H]; 4.896
- H: 1-methylnaphthalene (Cc1cccc2ccccc12); Cc1cccc2[c]cccc12 + [H]; 4.897
- mercapto: Cc1cccc2ccc(S)cc12; Cc1cccc2[c]cc(S)cc12 + [H]; 4.898
- methoxy: COc1ccc2cccc(C)c2c1; COc1c[c]c2cccc(C)c2c1 + [H]; 4.901
- formyl: Cc1cccc2ccc(C=O)cc12; Cc1cccc2[c]cc(C=O)cc12 + [H]; 4.902
- bromo: Cc1cccc2ccc(Br)cc12; Cc1cccc2[c]cc(Br)cc12 + [H]; 4.903
- carbamoyl: Cc1cccc2ccc(C(N)=O)cc12; Cc1cccc2[c]cc(C(N)=O)cc12 + [H]; 4.904
- hydroxy: Cc1cccc2ccc(O)cc12; Cc1cccc2[c]cc(O)cc12 + [H]; 4.905
- ethynyl: C#Cc1ccc2cccc(C)c2c1; C#Cc1c[c]c2cccc(C)c2c1 + [H]; 4.906
- acetamido: CC(=O)Nc1ccc2cccc(C)c2c1; CC(=O)Nc1c[c]c2cccc(C)c2c1 + [H]; 4.906
- methoxycarbonyl: COC(=O)c1ccc2cccc(C)c2c1; COC(=O)c1c[c]c2cccc(C)c2c1 + [H]; 4.907
- chloro: Cc1cccc2ccc(Cl)cc12; Cc1cccc2[c]cc(Cl)cc12 + [H]; 4.907
- acetoxy: CC(=O)Oc1ccc2cccc(C)c2c1; CC(=O)Oc1c[c]c2cccc(C)c2c1 + [H]; 4.911
- carboxy: Cc1cccc2ccc(C(=O)O)cc12; Cc1cccc2[c]cc(C(=O)O)cc12 + [H]; 4.912
- fluoro: Cc1cccc2ccc(F)cc12; Cc1cccc2[c]cc(F)cc12 + [H]; 4.915
- methylsulfonyl: Cc1cccc2ccc(S(C)(=O)=O)cc12; Cc1cccc2[c]cc(S(C)(=O)=O)cc12 + [H]; 4.915
- trifluoromethyl: Cc1cccc2ccc(C(F)(F)F)cc12; Cc1cccc2[c]cc(C(F)(F)F)cc12 + [H]; 4.921
- cyano: Cc1cccc2ccc(C#N)cc12; Cc1cccc2[c]cc(C#N)cc12 + [H]; 4.923
- nitro: Cc1cccc2ccc([N+](=O)[O-])cc12; Cc1cccc2[c]cc([N+](=O)[O-])cc12 + [H]; 4.927

substituent: molecule; product; bond dissociation enthalpy (eV)
- trimethylsilyl: C[Si](C)(C)c1ccc(C(F)(F)F)cc1; C[Si](C)(C)c1c[c]c(C(F)(F)F)cc1 + [H]; 4.927
- tert-butyl: CC(C)(C)c1ccc(C(F)(F)F)cc1; CC(C)(C)c1c[c]c(C(F)(F)F)cc1 + [H]; 4.934
- methoxy: COc1ccc(C(F)(F)F)cc1; COc1c[c]c(C(F)(F)F)cc1 + [H]; 4.938
- cyclobutyl: (4-(trifluoromethyl)phenyl)cyclobutane (FC(F)(F)c1ccc(C2CCC2)cc1); FC(F)(F)c1[c]cc(C2CCC2)cc1 + [H]; 4.938
- methyl: Cc1ccc(C(F)(F)F)cc1; Cc1c[c]c(C(F)(F)F)cc1 + [H]; 4.939
- ethyl: CCc1ccc(C(F)(F)F)cc1; CCc1c[c]c(C(F)(F)F)cc1 + [H]; 4.939
- amino: Nc1ccc(C(F)(F)F)cc1; Nc1c[c]c(C(F)(F)F)cc1 + [H]; 4.941
- allyl: C=CCc1ccc(C(F)(F)F)cc1; C=CCc1c[c]c(C(F)(F)F)cc1 + [H]; 4.945
- 2-hydroxyethyl: OCCc1ccc(C(F)(F)F)cc1; OCCc1c[c]c(C(F)(F)F)cc1 + [H]; 4.946
- H: trifluoromethylbenzene (FC(F)(F)c1ccccc1); FC(F)(F)c1[c]cccc1 + [H]; 4.947
- propargyl: C#CCc1ccc(C(F)(F)F)cc1; C#CCc1c[c]c(C(F)(F)F)cc1 + [H]; 4.950
- vinyl: C=Cc1ccc(C(F)(F)F)cc1; C=Cc1c[c]c(C(F)(F)F)cc1 + [H]; 4.951
- fluoromethyl: FCc1ccc(C(F)(F)F)cc1; FCc1c[c]c(C(F)(F)F)cc1 + [H]; 4.953
- 2-furyl: 2-(4-(trifluoromethyl)phenyl)furan (FC(F)(F)c1ccc(-c2ccco2)cc1); FC(F)(F)c1[c]cc(-c2ccco2)cc1 + [H]; 4.953
- carbamoyl: NC(=O)c1ccc(C(F)(F)F)cc1; NC(=O)c1c[c]c(C(F)(F)F)cc1 + [H]; 4.956
- chloromethyl: FC(F)(F)c1ccc(CCl)cc1; FC(F)(F)c1[c]cc(CCl)cc1 + [H]; 4.960
- methoxycarbonyl: COC(=O)c1ccc(C(F)(F)F)cc1; COC(=O)c1c[c]c(C(F)(F)F)cc1 + [H]; 4.961
- trifluoromethoxy: FC(F)(F)Oc1ccc(C(F)(F)F)cc1; FC(F)(F)Oc1c[c]c(C(F)(F)F)cc1 + [H]; 4.969
- methylsulfonyl: CS(=O)(=O)c1ccc(C(F)(F)F)cc1; CS(=O)(=O)c1c[c]c(C(F)(F)F)cc1 + [H]; 4.973

**Proton affinity**

substituent: molecule; product; proton affinity (eV)
- nitro: CSCNC[N+](=O)[O-]; CSC[NH2+]C[N+](=O)[O-]; 8.829
- cyano: CSCNCC#N; CSC[NH2+]CC#N; 8.932
- fluoro: CSCNCF; CSC[NH2+]CF; 8.995
- bromo: CSCNCBr; CSC[NH2+]CBr; 9.020
- chloro: CSCNCCl; CSC[NH2+]CCl; 9.044
- trifluoromethyl: CSCNCC(F)(F)F; CSC[NH2+]CC(F)(F)F; 9.122
- methylsulfonyl: CSCNCS(C)(=O)=O; CSC[NH2+]CS(C)(=O)=O; 9.252
- mercapto: CSCNCS; CSC[NH2+]CS; 9.387
- hydroxy: CSCNCO; CSC[NH2+]CO; 9.396
- acetoxy: CSCNCOC(C)=O; CSC[NH2+]COC(C)=O; 9.458
- ethynyl: C#CCNCSC; C#CC[NH2+]CSC; 9.483
- formyl: CSCNCC=O; CSC[NH2+]CC=O; 9.487
- carboxy: CSCNCC(=O)O; CSC[NH2+]CC(=O)O; 9.487
- methoxy: COCNCSC; COC[NH2+]CSC; 9.502
- methylthio: CSCNCSC; CSC[NH2+]CSC; 9.533
- H: CNCSC; C[NH2+]CSC; 9.578
- methoxycarbonyl: COC(=O)CNCSC; COC(=O)C[NH2+]CSC; 9.619
- vinyl: C=CCNCSC; C=CC[NH2+]CSC; 9.636
- acetyl: CSCNCC(C)=O; CSC[NH2+]CC(C)=O; 9.684
- methyl: CCNCSC; CC[NH2+]CSC; 9.688
- amino: CSCNCN; CSC[NH2+]CN; 9.707
- ethyl: CCCNCSC; CCC[NH2+]CSC; 9.721
- dimethylamino: CSCNCN(C)C; CSC[NH2+]CN(C)C; 9.739
- carbamoyl: CSCNCC(N)=O; CSC[NH2+]CC(N)=O; 9.753
- isopropyl: CSCNCC(C)C; CSC[NH2+]CC(C)C; 9.780
- acetamido: CSCNCNC(C)=O; CSC[NH2+]CNC(C)=O; 9.786
- hydroxymethyl: CSCNCCO; CSC[NH2+]CCO; 9.787
- tert-butyl: CSCNCC(C)(C)C; CSC[NH2+]CC(C)(C)C; 9.799
- phenyl: CSCNCc1ccccc1; CSC[NH2+]Cc1ccccc1; 9.802
- cyclopropyl: CSCNCC1CC1; CSC[NH2+]CC1CC1; 9.810
- benzyl: CSCNCCc1ccccc1; CSC[NH2+]CCc1ccccc1; 9.869
- aminomethyl: CSCNCCN; CSC[NH2+]CCN; 10.012